# Enthalpies of isomers of C11H10F3NO (computed, gas phase, 298.15 K, machine-learned potential, ±0.011 eV)

{"isomer": "NC(=O)/C=C\\Cc1ccc(C(F)(F)F)cc1", "delta_h_relative_to_the_lowest_isomer_listed_ev": 0.049}
{"isomer": "NC(=O)/C=C/Cc1ccc(C(F)(F)F)cc1", "delta_h_relative_to_the_lowest_isomer_listed_ev": 0.000}